Geometry and vibrations, calculated (gas phase, Å, at the energy minimum):

**COc1ccc(C/C=C\c2ccc(F)cc2)cc1, C16H15FO**

Vibrational wavenumbers, cm⁻¹: 16, 28, 48, 70, 92, 124, 139, 190, 213, 260, 274, 314, 351, 382, 408, 414, 424, 425, 431, 483, 520, 525, 586, 617, 646, 649, 703, 716, 736, 776, 792, 822, 833, 843, 848, 851, 868, 938, 958, 966, 982, 988, 998, 1031, 1034, 1052, 1084, 1115, 1129, 1179, 1183, 1197, 1203, 1210, 1220, 1225, 1266, 1278, 1282, 1305, 1320, 1334, 1335, 1359, 1430, 1445, 1456, 1480, 1493, 1506, 1518, 1551, 1554, 1627, 1634, 1656, 1664, 1695, 3021, 3034, 3072, 3088, 3141, 3157, 3162, 3169, 3179, 3182, 3195, 3204, 3215, 3216, 3217
Zero-point energy: 703.1 kJ/mol
Entropy at 298.15 K (vibrations below 60 cm^-1 counted as 60): 528.6 J/(mol K)
Rotational constants (GHz): 0.869, 0.169, 0.152

33
C16H15FO
H -2.8163 -4.5805 -1.7234
H -1.3770 1.0668 -0.2982
C -0.1097 1.5136 1.9029
H -2.8985 -0.1487 -1.8246
C -2.5995 -2.0366 -0.8757
H 2.8062 4.0282 1.3543
H 4.8336 3.8369 -0.0736
C 3.0488 1.2219 -1.2852
C -1.9517 -2.7240 0.1473
H 1.1291 -0.1633 1.4634
H 1.0989 0.6439 -0.6386
H -0.6000 -2.5753 1.7959
C -1.5271 0.0027 -0.1707
C 1.9198 1.3292 -0.4812
C 4.0131 3.1418 -0.1710
O -3.4590 -2.6067 -1.7634
C 1.8203 2.3274 0.4942
C -1.0959 -2.0316 1.0014
H -2.1024 -3.7824 0.2931
H 3.1299 0.4592 -2.0453
F 5.1716 2.0277 -1.8832
H 0.3828 3.5077 1.6051
C 4.0781 2.1271 -1.1083
C -3.7232 -3.9856 -1.6017
C 0.6412 2.4829 1.3624
C -0.8643 -0.6674 0.8604
H -4.1623 -4.1911 -0.6239
C 2.8756 3.2373 0.6193
H 0.0041 -0.4038 2.7820
C 0.1059 0.0364 1.7876
C -2.3833 -0.6683 -1.0295
H -0.9558 1.8215 2.5070
H -4.4332 -4.2471 -2.3790

**CP(C)(=O)/C=C/CCO, C6H13O2P**

Vibrational wavenumbers, cm⁻¹: 31, 64, 95, 118, 181, 186, 212, 233, 258, 283, 290, 353, 376, 390, 444, 510, 708, 742, 757, 791, 857, 872, 880, 916, 931, 956, 1008, 1031, 1089, 1117, 1192, 1217, 1248, 1286, 1324, 1327, 1336, 1358, 1386, 1427, 1454, 1461, 1466, 1476, 1480, 1519, 1675, 3016, 3041, 3042, 3044, 3098, 3114, 3134, 3135, 3137, 3140, 3144, 3146, 3818
Zero-point energy: 486.4 kJ/mol
Entropy at 298.15 K (vibrations below 60 cm^-1 counted as 60): 446.9 J/(mol K)
Rotational constants (GHz): 2.595, 0.643, 0.603

22
C6H13O2P
C 0.8572 -1.1003 2.0646
C 0.3518 -0.2588 3.2339
H -1.8010 1.9273 -0.9643
H 1.6045 0.5076 0.7328
H 1.8682 -1.4427 2.2961
H -1.5884 1.9171 -2.7215
P 0.1160 0.6618 -1.6159
O -0.9945 0.1409 3.0584
H -2.2828 0.4983 -1.9052
C -1.5542 1.3043 -1.8219
H 0.3723 -0.8447 4.1500
C 0.3551 -0.4205 -3.0353
H 0.2138 -1.9731 1.9511
O 1.1532 1.7010 -1.4646
C 0.8718 -0.2920 0.8078
H -0.7453 -1.2178 -0.1781
H 1.0011 0.6110 3.3732
H 1.3329 -0.8913 -2.9564
C 0.0096 -0.4372 -0.2040
H -0.4156 -1.1890 -3.0840
H 0.3249 0.1804 -3.9431
H -1.0507 0.6177 2.2265

**CP(C)(=O)/C=C\CCO, C6H13O2P**

Vibrational wavenumbers, cm⁻¹: 47, 127, 150, 164, 184, 196, 219, 225, 271, 284, 341, 358, 429, 520, 561, 673, 702, 720, 730, 751, 857, 863, 879, 910, 939, 962, 1004, 1020, 1086, 1111, 1186, 1221, 1262, 1283, 1324, 1335, 1362, 1393, 1412, 1454, 1461, 1464, 1472, 1478, 1499, 1522, 1667, 3008, 3042, 3046, 3057, 3073, 3116, 3126, 3136, 3140, 3144, 3146, 3147, 3621
Zero-point energy: 489.7 kJ/mol
Entropy at 298.15 K (vibrations below 60 cm^-1 counted as 60): 425.7 J/(mol K)
Rotational constants (GHz): 2.256, 0.986, 0.874

22
C6H13O2P
H 1.0436 -2.7978 1.3293
H -1.1876 -2.4829 0.5523
H -2.2383 2.2183 1.0899
H 2.6897 -2.3766 -0.3692
H 1.3982 -1.0690 1.2772
C -0.5365 -1.6141 0.5450
C -1.1111 -0.4265 0.3141
H -1.7850 1.6980 -1.6450
C 0.9232 -1.8876 0.7401
H -0.9756 1.9297 2.3063
C -1.1665 2.2441 1.2822
H -0.3252 2.7156 -1.6360
H -0.7983 3.2599 1.1484
C 1.6599 -2.0786 -0.5895
O 1.6323 -0.9251 -1.3986
H -0.2309 1.0327 -2.2011
H -2.1853 -0.3949 0.1555
O 1.1869 1.1375 0.4164
P -0.2770 1.1506 0.1646
H 1.7913 -0.1597 -0.8228
C -0.7069 1.7061 -1.4901
H 1.1991 -2.8796 -1.1691